Calculated bond strengths (gas phase, 298.15 K, machine-learned potential, ±0.02 eV)

CSc1ccc(C(C)(C)C)nn1:

bond: radicals formed | bond dissociation enthalpy (eV)
C-S: methyl radical, [CH3] + CC(C)(C)c1ccc([S])nn1 | 3.212
C-C: CSc1ccc([C](C)C)nn1 + methyl radical, [CH3] | 3.285
C-S: C[S] + CC(C)(C)c1cc[c]nn1 | 3.721
C-H: [CH2]Sc1ccc(C(C)(C)C)nn1 + hydrogen atom, [H] | 4.127
C-C: CSc1cc[c]nn1 + tert-butyl radical, C[C](C)C | 4.231
C-H: [CH2]C(C)(C)c1ccc(SC)nn1 + hydrogen atom, [H] | 4.430
C-H: CSc1c[c]c(C(C)(C)C)nn1 + hydrogen atom, [H] | 4.774
C-H: CSc1[c]cc(C(C)(C)C)nn1 + hydrogen atom, [H] | 4.815

CSc1ccc(C(N)=O)nn1:

C-S: methyl radical, [CH3] + NC(=O)c1ccc([S])nn1 | 3.296
C-S: C[S] + NC(=O)c1cc[c]nn1 | 3.763
C-H: [CH2]Sc1ccc(C(N)=O)nn1 + hydrogen atom, [H] | 4.140
C-C: CSc1cc[c]nn1 + N[C]=O | 4.415
C-N: CSc1ccc([C]=O)nn1 + amino radical, [NH2] | 4.580
C-H: CSc1[c]cc(C(N)=O)nn1 + hydrogen atom, [H] | 4.864
C-H: CSc1c[c]c(C(N)=O)nn1 + hydrogen atom, [H] | 4.970
N-H: CSc1ccc(C([NH])=O)nn1 + hydrogen atom, [H] | 5.055

CSc1ccc(C)nn1:

C-S: methyl radical, [CH3] + Cc1ccc([S])nn1 | 3.232
C-S: C[S] + Cc1cc[c]nn1 | 3.713
C-H: [CH2]c1ccc(SC)nn1 + hydrogen atom, [H] | 3.945
C-H: [CH2]Sc1ccc(C)nn1 + hydrogen atom, [H] | 4.127
C-C: CSc1cc[c]nn1 + methyl radical, [CH3] | 4.416
C-H: CSc1c[c]c(C)nn1 + hydrogen atom, [H] | 4.807
C-H: CSc1[c]cc(C)nn1 + hydrogen atom, [H] | 4.827

CSc1ccc(C2CC2)nn1:

C-S: methyl radical, [CH3] + [S]c1ccc(C2CC2)nn1 | 3.190
C-S: C[S] + [c]1ccc(C2CC2)nn1 | 3.721
C-H: [CH2]Sc1ccc(C2CC2)nn1 + hydrogen atom, [H] | 4.123
C-H: CSc1ccc([C]2CC2)nn1 + hydrogen atom, [H] | 4.369
C-H: CSc1ccc(C2[CH]C2)nn1 + hydrogen atom, [H] | 4.720
C-H: CSc1c[c]c(C2CC2)nn1 + hydrogen atom, [H] | 4.823
C-H: CSc1[c]cc(C2CC2)nn1 + hydrogen atom, [H] | 4.829
C-C: CSc1cc[c]nn1 + [CH]1CC1 | 4.863

CSc1ccc(C=O)nn1:

C-S: methyl radical, [CH3] + O=Cc1ccc([S])nn1 | 3.327
C-S: C[S] + O=Cc1cc[c]nn1 | 3.780
C-H: CSc1ccc([C]=O)nn1 + hydrogen atom, [H] | 4.071
C-H: [CH2]Sc1ccc(C=O)nn1 + hydrogen atom, [H] | 4.142
C-C: CSc1cc[c]nn1 + formyl radical, [CH]=O | 4.149
C-H: CSc1[c]cc(C=O)nn1 + hydrogen atom, [H] | 4.857
C-H: CSc1c[c]c(C=O)nn1 + hydrogen atom, [H] | 4.938

CSc1ccc(CN)nn1:

C-S: methyl radical, [CH3] + NCc1ccc([S])nn1 | 3.230
C-N: [CH2]c1ccc(SC)nn1 + amino radical, [NH2] | 3.247
C-H: CSc1ccc([CH]N)nn1 + hydrogen atom, [H] | 3.324
C-S: C[S] + NCc1cc[c]nn1 | 3.715
C-C: CSc1cc[c]nn1 + [CH2]N | 4.084
C-H: [CH2]Sc1ccc(CN)nn1 + hydrogen atom, [H] | 4.125
N-H: CSc1ccc(C[NH])nn1 + hydrogen atom, [H] | 4.327
C-H: CSc1c[c]c(CN)nn1 + hydrogen atom, [H] | 4.828
C-H: CSc1[c]cc(CN)nn1 + hydrogen atom, [H] | 4.830

CSc1ccc(Cc2ccccc2)nn1:

C-S: methyl radical, [CH3] + [S]c1ccc(Cc2ccccc2)nn1 | 3.238
C-H: CSc1ccc([CH]c2ccccc2)nn1 + hydrogen atom, [H] | 3.657
C-S: C[S] + [c]1ccc(Cc2ccccc2)nn1 | 3.718
C-C: CSc1cc[c]nn1 + benzyl radical, [CH2]c1ccccc1 | 3.885
C-C: [CH2]c1ccc(SC)nn1 + phenyl radical, [c]1ccccc1 | 3.999
C-H: [CH2]Sc1ccc(Cc2ccccc2)nn1 + hydrogen atom, [H] | 4.127
C-H: CSc1[c]cc(Cc2ccccc2)nn1 + hydrogen atom, [H] | 4.833
C-H: CSc1c[c]c(Cc2ccccc2)nn1 + hydrogen atom, [H] | 4.835
C-H: CSc1ccc(Cc2[c]cccc2)nn1 + hydrogen atom, [H] | 4.877
C-H: CSc1ccc(Cc2c[c]ccc2)nn1 + hydrogen atom, [H] | 4.881
C-H: CSc1ccc(Cc2cc[c]cc2)nn1 + hydrogen atom, [H] | 4.897

CSc1ccc(Cl)nn1:

C-S: methyl radical, [CH3] + [S]c1ccc(Cl)nn1 | 3.269
C-S: C[S] + Clc1cc[c]nn1 | 3.754
C-Cl: CSc1cc[c]nn1 + chlorine atom, [Cl] | 4.027
C-H: [CH2]Sc1ccc(Cl)nn1 + hydrogen atom, [H] | 4.140
C-H: CSc1[c]cc(Cl)nn1 + hydrogen atom, [H] | 4.856
C-H: CSc1c[c]c(Cl)nn1 + hydrogen atom, [H] | 4.898